## Reaction thermochemistry (computed, gas phase, 298.15 K, from a machine-learned potential, ±3 kJ/mol)

reaction,type,ΔH (kJ/mol)
CC(=O)NC1CCCC(S)(Cl)N1 + Cl ⇌ CC(=O)NC1CCCC(S)N1 + ClCl,reverse of the chlorination of a saturated carbon,135.6
CC + O=CNC1CCCC([N+](=O)[O-])N1 ⇌ CC(=O)NC1CCCC([N+](=O)[O-])N1 + C,reverse of the exchange of groups with methane,-37.6
CC + O=CNC1CCCC(c2ccccc2)N1 ⇌ CC(=O)NC1CCCC(c2ccccc2)N1 + C,reverse of the exchange of groups with methane,-53.6
CC + O=CNC1CCCCN1 ⇌ CC(=O)NC1CCCCN1 + C,reverse of the exchange of groups with methane,-40.2